**Proton affinities of COC=NOC(=O)CNC(C)=O (computed, isolated molecules, 298.15 K, ±0.5 kcal/mol)**

ion formed: atom, proton affinity (kcal/mol)
COC=NOC(=O)CNC(C)=[OH+]: O, 217.9
COC=[NH+]OC(=O)CNC(C)=O: N, 213.0